Proton affinities of CSN=CC=C[N+](=O)[O-], computed (isolated molecules, 298.15 K, ±0.5 kcal/mol)

ion formed: atom | proton affinity (kcal/mol)
- CS[NH+]=CC=C[N+](=O)[O-]: N | 205.6
- C[SH+]N=CC=C[N+](=O)[O-]: S | 187.0